**Reaction thermochemistry (computed, isolated molecules, 298.15 K, ±0.02 to 0.05 eV)**

reaction: type, reaction enthalpy (eV), ΔG (eV)
- O=Cc1cnnnc1S + C#N (hydrogen cyanide) ⇌ N#CC(O)c1cnnnc1S: addition of hydrogen cyanide to the carbonyl group, -0.400, 0.057
- O=Cc1cnsc1 + O (water) ⇌ OC(O)c1cnsc1: hydration of the carbonyl group, -0.206, 0.280
- O=Cc1cnsn1 + O (water) ⇌ OC(O)c1cnsn1: hydration of the carbonyl group, -0.243, 0.239
- O=Cc1nc(C(Br)(C=NO)NCCO)n[nH]1 + OO (hydrogen peroxide) ⇌ O=C(O)c1nc(C(Br)(C=NO)NCCO)n[nH]1 + O (water): oxidation of the C(=O)-H group with hydrogen peroxide, -3.671, -3.604
- O=Cc1nc(C(F)F)c2c(C=O)nc(O)cc2n1 + NO (hydroxylamine) ⇌ O=Cc1nc(O)cc2nc(C=NO)nc(C(F)F)c12 + O (water): oxime formation, -0.708, -0.638
- O=Cc1ncc(F)[nH]1 + CO (methanol) ⇌ COC(O)c1ncc(F)[nH]1: addition of methanol to the carbonyl group, -0.363, 0.171
- O=Cc1ncc(NO)c(S(=O)(=O)Nc2csnc2Cl)n1 + CO (methanol) ⇌ COC(O)c1ncc(NO)c(S(=O)(=O)Nc2csnc2Cl)n1: addition of methanol to the carbonyl group, -0.601, -0.041
- O=Cc1ncccc1CNO + ClCl (chlorine) ⇌ O=Cc1ncccc1C(Cl)NO + Cl (hydrogen chloride): chlorination of a saturated carbon, -1.255, -1.231